# Calculated bonds broken and formed (gas phase, 298.15 K, bond dissociation enthalpies in kJ/mol, ±2 kJ/mol)

CCC1CCN(CO)C1 + chloromethane, CCl → CCCC1CCN(CO)C1 + hydrogen chloride, Cl
Broken: C-H in CCC1CCN(CO)C1 423.8, C-Cl in chloromethane, CCl 349.7
Formed: C-C in CCCC1CCN(CO)C1 373.8, H-Cl in hydrogen chloride, Cl 431.1
ΔH = 773.5 - 804.9 = -31.4 kJ/mol

CC(=O)Oc1cccc(C(=O)OCBr)c1 + chloromethane, CCl → methane, C + CC(=O)Oc1cc(Cl)cc(C(=O)OCBr)c1
Broken: H-C in CC(=O)Oc1cccc(C(=O)OCBr)c1 474.4, C-Cl in chloromethane, CCl 349.7
Formed: H-C in methane, C 438.0, C-Cl in CC(=O)Oc1cc(Cl)cc(C(=O)OCBr)c1 402.9
ΔH = 824.1 - 840.9 = -16.8 kJ/mol

CC(=O)NCC(=N)C(N)=O + hydrogen, [H][H] → formamide, NC=O + CC(=O)NCC=N
Broken: C-C in CC(=O)NCC(=N)C(N)=O 370.6, H-H in hydrogen, [H][H] 435.4
Formed: C-H in formamide, NC=O 392.6, C-H in CC(=O)NCC=N 410.2
ΔH = 806.0 - 802.8 = 3.2 kJ/mol